Enthalpies of homolysis (computed, gas phase, 298.15 K, from a machine-learned potential, ±0.02 eV)

C#CCOC=CCF:

bond: radicals formed; enthalpy of homolysis (eV)
C-H: [C]#CCOC=CCF + hydrogen atom ([H]); 5.790
C-C: [C]#C + [CH2]OC=CCF; 5.229
C-H: C#CCOC=[C]CF + hydrogen atom ([H]); 4.833
C-H: C#CCO[C]=CCF + hydrogen atom ([H]); 4.795
C-C: [CH]=COCC#C + [CH2]F; 4.500
C-O: C#CC[O] + [CH]=CCF; 4.422
C-F: C#CCOC=C[CH2] + fluorine atom ([F]); 4.224
C-H: C#C[CH]OC=CCF + hydrogen atom ([H]); 3.794
C-H: C#CCOC=C[CH]F + hydrogen atom ([H]); 3.723
C-O: C#C[CH2] + [O]C=CCF; 2.179

C=CC=C(C=C)C=O:

C-C: vinyl radical ([CH]=C) + [CH]=C(C=C)C=O; 5.123
C-C: C=CC=[C]C=O + vinyl radical ([CH]=C); 5.030
C-H: [CH]=CC=C(C=C)C=O + hydrogen atom ([H]); 4.860
C-H: [CH]=CC(C=O)=CC=C + hydrogen atom ([H]); 4.792
C-H: C=C[C]=C(C=C)C=O + hydrogen atom ([H]); 4.452
C-H: C=[C]C(C=O)=CC=C + hydrogen atom ([H]); 4.109
C-H: C=[C]C=C(C=C)C=O + hydrogen atom ([H]); 4.048
C-H: C=CC=C([C]=O)C=C + hydrogen atom ([H]); 3.893
C-C: C=C[C]=CC=C + formyl radical ([CH]=O); 3.796

NC(=O)CC(=O)CC=O:

N-H: [NH]C(=O)CC(=O)CC=O + hydrogen atom ([H]); 4.909
C-N: amino radical ([NH2]) + O=[C]CC(=O)CC=O; 4.335
C-H: NC(=O)[CH]C(=O)CC=O + hydrogen atom ([H]); 3.960
C-H: NC(=O)CC(=O)[CH]C=O + hydrogen atom ([H]); 3.937
C-H: NC(=O)CC(=O)C[C]=O + hydrogen atom ([H]); 3.875
C-C: N[C]=O + [CH2]C(=O)CC=O; 3.538
C-C: [CH2]C(N)=O + O=[C]CC=O; 3.536
C-C: NC(=O)C[C]=O + [CH2]C=O; 3.304
C-C: [CH2]C(=O)CC(N)=O + formyl radical ([CH]=O); 3.268

CC(=O)CC(F)Cl:

C-F: CC(=O)C[CH]Cl + fluorine atom ([F]); 4.837
C-H: CC(=O)C[C](F)Cl + hydrogen atom ([H]); 4.295
C-H: [CH2]C(=O)CC(F)Cl + hydrogen atom ([H]); 4.173
C-H: CC(=O)[CH]C(F)Cl + hydrogen atom ([H]); 4.099
C-C: methyl radical ([CH3]) + O=[C]CC(F)Cl; 3.726
C-C: [CH2]C(C)=O + F[CH]Cl; 3.703
C-Cl: CC(=O)C[CH]F + chlorine atom ([Cl]); 3.696
C-C: acetyl radical (C[C]=O) + [CH2]C(F)Cl; 3.609